**Conformers (computed, gas phase, atoms numbered as in the SMILES, hydrogens last, from a machine-learned potential, ±0.1 kcal/mol)**

**Cc1ccc([C@H](O)CC(=O)CBr)cc1**

{"conformer": "1", "shape": "C4-C5-C6-O7 18°; C5-C6-O7-H21 -88°; C5-C6-C8-C9 59°; C6-C8-C9-O10 66°; C8-C9-C11-Br12 -64°; hydrogen bond O7-H···O10 2.04 Å", "relative_energy_kcal_per_mol": 0.00}
{"conformer": "2", "shape": "C4-C5-C6-O7 -165°; C5-C6-O7-H21 178°; C5-C6-C8-C9 -176°; C6-C8-C9-O10 -17°; C8-C9-C11-Br12 -76°; hydrogen bond O7-H···O10 2.06 Å", "relative_energy_kcal_per_mol": 0.01}
{"conformer": "3", "shape": "C4-C5-C6-O7 -155°; C5-C6-O7-H21 177°; C5-C6-C8-C9 -177°; C6-C8-C9-O10 -11°; C8-C9-C11-Br12 -74°; hydrogen bond O7-H···O10 2.09 Å", "relative_energy_kcal_per_mol": 0.02}
{"conformer": "4", "shape": "C4-C5-C6-O7 26°; C5-C6-O7-H21 -79°; C5-C6-C8-C9 65°; C6-C8-C9-O10 39°; C8-C9-C11-Br12 72°; hydrogen bond O7-H···O10 1.99 Å", "relative_energy_kcal_per_mol": 0.80}
{"conformer": "5", "shape": "C4-C5-C6-O7 -144°; C5-C6-O7-H21 53°; C5-C6-C8-C9 -67°; C6-C8-C9-O10 -37°; C8-C9-C11-Br12 -72°", "relative_energy_kcal_per_mol": 1.02}

**CC(=O)CC(=S)OCc1ccc(C)cc1**

{"conformer": "1", "shape": "C1-C2-C4-C5 -35°; C2-C4-C5-S6 -86°; C4-C5-O7-C8 -171°; C5-O7-C8-C9 88°; O7-C8-C9-C10 72°", "relative_energy_kcal_per_mol": 0.00}
{"conformer": "2", "shape": "C1-C2-C4-C5 -176°; C2-C4-C5-S6 101°; C4-C5-O7-C8 173°; C5-O7-C8-C9 -173°; O7-C8-C9-C10 -104°", "relative_energy_kcal_per_mol": 0.32}
{"conformer": "3", "shape": "C1-C2-C4-C5 -35°; C2-C4-C5-S6 -91°; C4-C5-O7-C8 -176°; C5-O7-C8-C9 175°; O7-C8-C9-C10 -81°", "relative_energy_kcal_per_mol": 0.64}
{"conformer": "4", "shape": "C1-C2-C4-C5 40°; C2-C4-C5-S6 -110°; C4-C5-O7-C8 -177°; C5-O7-C8-C9 -180°; O7-C8-C9-C10 123°", "relative_energy_kcal_per_mol": 0.73}
{"conformer": "5", "shape": "C1-C2-C4-C5 -48°; C2-C4-C5-S6 119°; C4-C5-O7-C8 -177°; C5-O7-C8-C9 84°; O7-C8-C9-C10 61°", "relative_energy_kcal_per_mol": 0.79}

**CP(C)[C@H]1COC[C@H](S(=O)(=O)c2nnn[nH]2)C[C@@H](C#N)C1**

{"conformer": "1", "shape": "C1-P2-C4-C5 170°; C7-C8-S9-O10 -79°; C8-S9-C12-N13 -49°", "relative_energy_kcal_per_mol": 0.00}
{"conformer": "2", "shape": "C1-P2-C4-C5 -89°; C7-C8-S9-O10 52°; C8-S9-C12-N13 -46°", "relative_energy_kcal_per_mol": 0.23}
{"conformer": "3", "shape": "C1-P2-C4-C5 165°; C7-C8-S9-O10 -176°; C8-S9-C12-N13 -55°", "relative_energy_kcal_per_mol": 0.56}
{"conformer": "4", "shape": "C1-P2-C4-C5 169°; C7-C8-S9-O10 53°; C8-S9-C12-N13 60°", "relative_energy_kcal_per_mol": 1.22}
{"conformer": "5", "shape": "C1-P2-C4-C5 -87°; C7-C8-S9-O10 53°; C8-S9-C12-N13 -55°", "relative_energy_kcal_per_mol": 1.30}

**CP(C)[C@H]1COC[C@@H](S(=O)(=O)c2nnn[nH]2)C[C@@H](C#N)C1**

{"conformer": "1", "shape": "C1-P2-C4-C5 163°; C7-C8-S9-O10 -58°; C8-S9-C12-N13 40°", "relative_energy_kcal_per_mol": 0.00}
{"conformer": "2", "shape": "C1-P2-C4-C5 171°; C7-C8-S9-O10 178°; C8-S9-C12-N13 68°", "relative_energy_kcal_per_mol": 1.83}
{"conformer": "3", "shape": "C1-P2-C4-C5 43°; C7-C8-S9-O10 50°; C8-S9-C12-N13 -43°", "relative_energy_kcal_per_mol": 1.95}
{"conformer": "4", "shape": "C1-P2-C4-C5 -40°; C7-C8-S9-O10 81°; C8-S9-C12-N13 45°", "relative_energy_kcal_per_mol": 3.79}